Calculated forces (±0.009 eV/Å), one bond to hydrogen stretched or pressed. Atoms in the order of the SMILES, hydrogens last

| molecule | bond | relaxed length (Å) | length (Å) | force on H, away from its neighbour (eV/Å) | energy above the relaxed shape (eV) |
| --- | --- | --- | --- | --- | --- |
| O=C(Cl)CCC(=O)C1CC1 | C4–H11 | 1.091 | 0.960 | 6.377 | 0.367 |
| C[S@](=O)c1cc(CC(=O)O)on1 | C7–H17 | 1.088 | 0.957 | 6.458 | 0.372 |
| COC(=O)C[C@H](OC(C)=O)c1ccc(Cl)cc1 | C13–H28 | 1.080 | 0.951 | 6.692 | 0.380 |